**Proton affinities of NC1CCC(N)CC1, calculated (isolated molecules, 298.15 K, from a machine-learned potential, ±0.5 kcal/mol)**

ion formed	atom	proton affinity (kcal/mol)
NC1CCC([NH3+])CC1	N	225.2